Acidities (calculated, gas phase, 298.15 K, from a machine-learned potential, ±3 kJ/mol):

O=C(NC1NCCCN1C(O)C1CC1)c1ccccc1

ion formed	atom	deprotonation enthalpy (kJ/mol)
O=C([N-]C1NCCCN1C(O)C1CC1)c1ccccc1	N	1432
O=C(NC1NCCCN1C([O-])C1CC1)c1ccccc1	O	1433
O=C(NC1[N-]CCCN1C(O)C1CC1)c1ccccc1	N	1529

O=C(NC1NCCc2cnccc21)C1CCCCC1

ion formed	atom	deprotonation enthalpy (kJ/mol)
O=C([N-]C1NCCc2cnccc21)C1CCCCC1	N	1451
O=C(NC1NCCc2cnccc21)[C-]1CCCCC1	C	1541
O=C(NC1[N-]CCc2cnccc21)C1CCCCC1	N	1548

O=C(NC1OCNC2CCCC21)C1CCC1

ion formed	atom	deprotonation enthalpy (kJ/mol)
O=C([N-]C1OCNC2CCCC21)C1CCC1	N	1474
O=C(NC1OC[N-]C2CCCC21)C1CCC1	N	1553
O=C(NC1OCNC2CCCC21)[C-]1CCC1	C	1567

O=C(NCC(=O)N1CCCNC1)c1cc(F)cc(S)c1

ion formed	atom	deprotonation enthalpy (kJ/mol)
O=C(NCC(=O)N1CCCNC1)c1cc(F)cc([S-])c1	S	1379
O=C([N-]CC(=O)N1CCCNC1)c1cc(F)cc(S)c1	N	1453
O=C(N[CH-]C(=O)N1CCCNC1)c1cc(F)cc(S)c1	C	1474
O=C(NCC(=O)N1CCC[N-]C1)c1cc(F)cc(S)c1	N	1553

O=C(NCC(Cc1cnsc1)NO)C1CSCO1

ion formed	atom	deprotonation enthalpy (kJ/mol)
O=C([N-]CC(Cc1cnsc1)NO)C1CSCO1	N	1417
O=C(NCC(Cc1cnsc1)NO)[C-]1CSCO1	C	1506
O=C(NCC(Cc1cnsc1)[N-]O)C1CSCO1	N	1535